Computed conformers (isolated molecules, atoms numbered as in the SMILES, hydrogens last, ±0.004 eV)

C=C[C@H](S/C=C/C(C)=O)[S@](C)=O

conformer: shape | ΔE (eV)
1: C1-C2-C3-S4 -122°; C2-C3-S4-C5 167°; C3-S4-C5-C6 -165°; C5-C6-C7-C8 0°; C2-C3-S10-C11 -69° | 0.000
2: C1-C2-C3-S4 -121°; C2-C3-S4-C5 -58°; C3-S4-C5-C6 170°; C5-C6-C7-C8 1°; C2-C3-S10-C11 -179° | 0.005
3: C1-C2-C3-S4 -3°; C2-C3-S4-C5 86°; C3-S4-C5-C6 178°; C5-C6-C7-C8 178°; C2-C3-S10-C11 64° | 0.057
4: C1-C2-C3-S4 -144°; C2-C3-S4-C5 64°; C3-S4-C5-C6 -178°; C5-C6-C7-C8 0°; C2-C3-S10-C11 52° | 0.085

C=C[C@H](S/C=C/C(C)=O)[S@@](C)=O

1: C1-C2-C3-S4 -146°; C2-C3-S4-C5 169°; C3-S4-C5-C6 -176°; C5-C6-C7-C8 1°; C2-C3-S10-C11 63° | 0.000
2: C1-C2-C3-S4 -117°; C2-C3-S4-C5 -57°; C3-S4-C5-C6 161°; C5-C6-C7-C8 1°; C2-C3-S10-C11 -60° | 0.020
3: C1-C2-C3-S4 -9°; C2-C3-S4-C5 -62°; C3-S4-C5-C6 -174°; C5-C6-C7-C8 0°; C2-C3-S10-C11 -161° | 0.030
4: C1-C2-C3-S4 -9°; C2-C3-S4-C5 -61°; C3-S4-C5-C6 -174°; C5-C6-C7-C8 -178°; C2-C3-S10-C11 -160° | 0.049
5: C1-C2-C3-S4 117°; C2-C3-S4-C5 -56°; C3-S4-C5-C6 -172°; C5-C6-C7-C8 -1°; C2-C3-S10-C11 -168° | 0.083

C=C[C@H](S/C=C\C(C)=O)[S@](C)=O

1: C1-C2-C3-S4 -154°; C2-C3-S4-C5 167°; C3-S4-C5-C6 -180°; C5-C6-C7-C8 0°; C2-C3-S10-C11 50° | 0.000
2: C1-C2-C3-S4 -123°; C2-C3-S4-C5 165°; C3-S4-C5-C6 -174°; C5-C6-C7-C8 -2°; C2-C3-S10-C11 -69° | 0.013
3: C1-C2-C3-S4 -117°; C2-C3-S4-C5 -58°; C3-S4-C5-C6 171°; C5-C6-C7-C8 1°; C2-C3-S10-C11 -179° | 0.031
4: C1-C2-C3-S4 -145°; C2-C3-S4-C5 67°; C3-S4-C5-C6 179°; C5-C6-C7-C8 0°; C2-C3-S10-C11 53° | 0.056
5: C1-C2-C3-S4 -120°; C2-C3-S4-C5 73°; C3-S4-C5-C6 175°; C5-C6-C7-C8 2°; C2-C3-S10-C11 -170° | 0.069

C=C[C@H](S/C=C\C(C)=O)[S@@](C)=O

1: C1-C2-C3-S4 4°; C2-C3-S4-C5 161°; C3-S4-C5-C6 -176°; C5-C6-C7-C8 0°; C2-C3-S10-C11 71° | 0.000
2: C1-C2-C3-S4 -9°; C2-C3-S4-C5 -61°; C3-S4-C5-C6 -179°; C5-C6-C7-C8 -1°; C2-C3-S10-C11 -160° | 0.001
3: C1-C2-C3-S4 -119°; C2-C3-S4-C5 172°; C3-S4-C5-C6 177°; C5-C6-C7-C8 -1°; C2-C3-S10-C11 -68° | 0.048
4: C1-C2-C3-S4 -119°; C2-C3-S4-C5 69°; C3-S4-C5-C6 175°; C5-C6-C7-C8 2°; C2-C3-S10-C11 -63° | 0.054
5: C1-C2-C3-S4 -124°; C2-C3-S4-C5 67°; C3-S4-C5-C6 175°; C5-C6-C7-C8 2°; C2-C3-S10-C11 -166° | 0.071

C=C[C@H](S/C=C\C(C)=O)[N+](=O)[O-]

1: C1-C2-C3-S4 -118°; C2-C3-S4-C5 173°; C3-S4-C5-C6 -180°; C5-C6-C7-C8 -179°; C2-C3-N10-O11 -143° | 0.000
2: C1-C2-C3-S4 -118°; C2-C3-S4-C5 173°; C3-S4-C5-C6 -180°; C5-C6-C7-C8 -1°; C2-C3-N10-O11 -140° | 0.180
3: C1-C2-C3-S4 -117°; C2-C3-S4-C5 -57°; C3-S4-C5-C6 171°; C5-C6-C7-C8 1°; C2-C3-N10-O11 -141° | 0.207
4: C1-C2-C3-S4 -116°; C2-C3-S4-C5 -56°; C3-S4-C5-C6 167°; C5-C6-C7-C8 4°; C2-C3-N10-O11 -140° | 0.207

C=C[C@H](S/C=C/C(C)=O)c1ccc(F)cc1

1: C1-C2-C3-S4 -116°; C2-C3-S4-C5 58°; C3-S4-C5-C6 175°; C5-C6-C7-C8 1°; C2-C3-C10-C11 -117° | 0.000
2: C1-C2-C3-S4 125°; C2-C3-S4-C5 174°; C3-S4-C5-C6 -178°; C5-C6-C7-C8 0°; C2-C3-C10-C11 -106° | 0.012
3: C1-C2-C3-S4 -109°; C2-C3-S4-C5 -171°; C3-S4-C5-C6 -178°; C5-C6-C7-C8 -1°; C2-C3-C10-C11 -115° | 0.016
4: C1-C2-C3-S4 5°; C2-C3-S4-C5 67°; C3-S4-C5-C6 -173°; C5-C6-C7-C8 -177°; C2-C3-C10-C11 -136° | 0.018
5: C1-C2-C3-S4 -110°; C2-C3-S4-C5 -167°; C3-S4-C5-C6 178°; C5-C6-C7-C8 -1°; C2-C3-C10-C11 66° | 0.019